**Bonds broken and formed (computed, isolated molecules, 298.15 K, bond dissociation enthalpies in kJ/mol, from a machine-learned potential, ±2 kJ/mol)**

C[Si](C)(C)C(O)CC1CO1 + CCl → C + C[Si](C)(CCl)C(O)CC1CO1
Broken: H-C in C[Si](C)(C)C(O)CC1CO1 422, C-Cl in CCl 350
Formed: H-C in C 438, C-Cl in C[Si](C)(CCl)C(O)CC1CO1 342
ΔH = 772 - 780 = -8 kJ/mol

C[Si](C)(C)C(O)Cc1ccc(Cl)cc1 + Cl → C[Si](C)(C)C(Cl)Cc1ccc(Cl)cc1 + O
Broken: C-O in C[Si](C)(C)C(O)Cc1ccc(Cl)cc1 377, Cl-H in Cl 431
Formed: C-Cl in C[Si](C)(C)C(Cl)Cc1ccc(Cl)cc1 344, O-H in O 496
ΔH = 808 - 840 = -32 kJ/mol

C[Si](C)(C)CC(O)B(O)O + F → C[Si](C)(C)CF + OCB(O)O
Broken: C-C in C[Si](C)(C)CC(O)B(O)O 302, F-H in F 570
Formed: C-F in C[Si](C)(C)CF 439, C-H in OCB(O)O 362
ΔH = 872 - 801 = 71 kJ/mol